Calculated acidities (isolated molecules, 298.15 K, from a machine-learned potential, ±1.8 kJ/mol)

**SC(Cl)Cl**

ion formed: atom | deprotonation enthalpy (kJ/mol)
[S-]C(Cl)Cl: S | 1376

**C#CC(=C=O)CC=C**

[C-]#CC(=C=O)CC=C: C | 1550